**Calculated proton affinities (isolated molecules, 298.15 K, machine-learned potential, ±1.9 kJ/mol)**

C=C(C)C(O)C(O)C[SiH3]

{"ion_formed": "C=C(C)C(O)C([OH2+])C[SiH3]", "atom": "O", "proton_affinity_kj_per_mol": 832}
{"ion_formed": "C=C(C)C([OH2+])C(O)C[SiH3]", "atom": "O", "proton_affinity_kj_per_mol": 827}

C=CC(O)C(C)O

{"ion_formed": "C=CC([OH2+])C(C)O", "atom": "O", "proton_affinity_kj_per_mol": 829}
{"ion_formed": "C=CC(O)C(C)[OH2+]", "atom": "O", "proton_affinity_kj_per_mol": 828}

C=CCC(O)C(C)O

{"ion_formed": "C=CCC([OH2+])C(C)O", "atom": "O", "proton_affinity_kj_per_mol": 844}
{"ion_formed": "C=CCC(O)C(C)[OH2+]", "atom": "O", "proton_affinity_kj_per_mol": 833}